Acidities, calculated (gas phase, 298.15 K, machine-learned potential, ±0.5 kcal/mol)

CC(=O)OC1CC(=O)N(CN)C1

ion formed: atom, deprotonation enthalpy (kcal/mol)
[CH2-]C(=O)OC1CC(=O)N(CN)C1: C, 359.6

CC(=O)Nc1cnccc1C(C)C

CC(=O)[N-]c1cnccc1C(C)C: N, 343.0
[CH2-]C(=O)Nc1cnccc1C(C)C: C, 363.8

CC(O)=NO

CC([O-])=NO: O, 343.1

C#Cc1cccnc1CCO

[C-]#Cc1cccnc1CCO: C, 360.6
C#Cc1cccnc1CC[O-]: O, 374.6

C=Cc1ccc(OC(C)=O)[nH]1

C=Cc1ccc(OC(C)=O)[n-]1: N, 341.7
C=Cc1ccc(OC([CH2-])=O)[nH]1: C, 354.3

OCc1ccsn1

[O-]Cc1ccsn1: O, 367.8